**Calculated reaction energies (gas phase, 298.15 K, machine-learned potential, ±0.04 eV)**

reaction                                                                                                  type                               ΔH (eV)  Gibbs energy of reaction (eV)
CC(C)(C)CC(=O)NCc1ccccc1 + methane (C) ⇌ ethane (CC) + CC(C)CC(=O)NCc1ccccc1                              exchange of groups with methane    0.202    0.122
CC(C)(C)CC(=O)NCc1ccccc1 + chlorine (ClCl) ⇌ CC(C)(C)CC(=O)NCc1ccc(Cl)cc1 + hydrogen chloride (Cl)        chlorination of the aromatic ring  -1.277   -1.247
FC(F)(F)c1ccc(-c2ccccc2)cn1 + chlorine (ClCl) ⇌ FC(F)(F)c1cc(Cl)c(-c2ccccc2)cn1 + hydrogen chloride (Cl)  chlorination of the aromatic ring  -1.174   -1.146
FC(F)(F)c1ccc(-c2ccccc2)cn1 + chlorine (ClCl) ⇌ FC(F)(F)c1ccc(-c2ccccc2Cl)cn1 + hydrogen chloride (Cl)    chlorination of the aromatic ring  -1.189   -1.161